Isomers, computed (isolated molecules, 298.15 K):

**C12H12F2O (±3 kJ/mol)**

isomer	ΔH relative to the lowest isomer listed (kJ/mol)
FC(F)[C@H]1CCC=C1Oc1ccccc1	0
C=C(/C=C/c1ccc(OC)cc1)C(F)F	63
COc1ccc(C2=C[C@H](C(F)F)C2)cc1	87
FC(F)/C=C(\Oc1ccccc1)C1CC1	102
C=C[C@H](OC/C=C/F)c1ccc(F)cc1	126

**C7H9NO4 (±0.9 kJ/mol)**

isomer	ΔH relative to the lowest isomer listed (kJ/mol)
COC(=O)/C=C\[C@H](C=O)C(N)=O	0
COC(=O)/C=C/[C@H](C=O)C(N)=O	12

**C2H6N2OS (±0.7 kJ/mol)**

isomer	ΔH relative to the lowest isomer listed (kJ/mol)
C[S@](=O)/C=N\N	0
C[S@](=O)/C=N/N	14

**C10H20N2O2S (±3 kJ/mol)**

isomer	ΔH relative to the lowest isomer listed (kJ/mol)
NS(=O)(=O)[C@]12CCCCC[C@H]1NCCC2	0
O=S(=O)(NC1CCCCC1)[C@H]1CCCN1	8
O=S(=O)(NC1CCCC1)[C@H]1CCCCN1	19
CS(=O)(=O)[C@H]1CC[C@@H]2CNCN[C@H]2CC1	43
N[C@H]1CC[C@@H]1S(=O)(=O)NC1CCCCC1	52
OCC[C@]12CNCCC[C@@H]1N[C@@H](CO)S2	55
CS(=O)(=O)[C@]12CCNCC[C@H]1CCCN2	58
CN(C)[C@H]1C[C@H]2CCCC[C@]21S(N)(=O)=O	75
NN[C@@H]1C[C@H](S(=O)(=O)C2CCCCC2)C1	162
CO[C@]12C[C@H](NO)[C@H](CN)[C@H]1CCCS2	166